Reaction thermochemistry, computed (isolated molecules, 298.15 K, ±3 kJ/mol)

reaction: ΔH (kJ/mol), ΔG (kJ/mol)
CC(=O)C(O)CC(=O)O + water (O) = CC(O)(O)C(O)CC(=O)O: -29.2, 23.1
CC(=O)C(O)CC(=O)O + chlorine (ClCl) = CC(=O)C(O)C(Cl)C(=O)O + hydrogen chloride (Cl): -96.4, -92.6
O=CCC(O)CCO + methanol (CO) = COC(O)CC(O)CCO: -43.6, 7.6
O=CCC(O)CCO + hydrogen peroxide (OO) = O=C(O)CC(O)CCO + water (O): -372.5, -367.0